## Reaction enthalpies from bond strengths (computed, isolated molecules, 298.15 K, bond dissociation enthalpies in kcal/mol, machine-learned potential, ±0.6 kcal/mol)

OCC(CC(F)(F)F)OC(F)(F)F + CCl → CC(CO)OC(F)(F)F + FC(F)(F)CCl: ΔH 1.0 kcal/mol
  broken: C-C in OCC(CC(F)(F)F)OC(F)(F)F 92.2, C-Cl in CCl 83.6
  formed: C-C in CC(CO)OC(F)(F)F 92.2, C-Cl in FC(F)(F)CCl 82.6